A relaxed molecule, computed positions (Å). Atoms in the order of the SMILES, hydrogens last

C#CCC(=O)OC(=O)CC#CC

20
C#CCC(=O)OC(=O)CC#CC
C -0.200 -3.103 -2.252
C 0.283 -2.511 -1.324
C 0.863 -1.800 -0.195
C 1.310 -0.400 -0.536
O 1.215 0.160 -1.585
O 1.903 0.154 0.567
C 1.997 1.538 0.659
O 2.984 2.019 1.116
C 0.767 2.325 0.250
C -0.490 1.640 0.534
C -1.515 1.046 0.760
C -2.765 0.341 1.024
H -0.619 -3.623 -3.078
H 0.145 -1.711 0.623
H 1.723 -2.336 0.208
H 0.851 2.525 -0.818
H 0.831 3.274 0.777
H -3.528 0.639 0.309
H -2.625 -0.736 0.936
H -3.128 0.557 2.026